## Computed effects of one substituent (isolated molecules, 298.15 K, ±0.03 eV)

### Bond dissociation enthalpy

substituent	molecule	product	bond dissociation enthalpy (eV)
tert-butyl	C=CCCCCCC(C)(C)C	C=CCCC[CH]CC(C)(C)C + [H]	4.261
carbamoyl	C=CCCCCCC(N)=O	C=CCCC[CH]CC(N)=O + [H]	4.316
aminomethyl	C=CCCCCCCN	C=CCCC[CH]CCN + [H]	4.267
trifluoromethyl	C=CCCCCCC(F)(F)F	C=CCCC[CH]CC(F)(F)F + [H]	4.303
bromo	C=CCCCCCBr	C=CCCC[CH]CBr + [H]	4.144
acetamido	C=CCCCCCNC(C)=O	C=CCCC[CH]CNC(C)=O + [H]	4.307
nitro	C=CCCCCC[N+](=O)[O-]	C=CCCC[CH]C[N+](=O)[O-] + [H]	4.312
H	C=CCCCCC	C=CCCC[CH]C + [H]	4.280
ethynyl	C#CCCCCCC=C	C#CC[CH]CCCC=C + [H]	4.341
cyclopropyl	C=CCCCCCC1CC1	C=CCCC[CH]CC1CC1 + [H]	4.284
ethyl	C=CCCCCCCC	C=CCCC[CH]CCC + [H]	4.261
isopropyl	C=CCCCCCC(C)C	C=CCCC[CH]CC(C)C + [H]	4.270

substituent	molecule	product	bond dissociation enthalpy (eV)
methoxy	CON1CC(c2ccccc2)CC1=O	CON1C[C](c2ccccc2)CC1=O + [H]	3.710
mercapto	O=C1CC(c2ccccc2)CN1S	O=C1C[C](c2ccccc2)CN1S + [H]	3.659
acetyl	CC(=O)N1CC(c2ccccc2)CC1=O	CC(=O)N1C[C](c2ccccc2)CC1=O + [H]	3.675
acetamido	CC(=O)NN1CC(c2ccccc2)CC1=O	CC(=O)NN1C[C](c2ccccc2)CC1=O + [H]	3.722
acetoxy	CC(=O)ON1CC(c2ccccc2)CC1=O	CC(=O)ON1C[C](c2ccccc2)CC1=O + [H]	3.667
fluoro	O=C1CC(c2ccccc2)CN1F	O=C1C[C](c2ccccc2)CN1F + [H]	3.733
carboxy	O=C(O)N1CC(c2ccccc2)CC1=O	O=C(O)N1C[C](c2ccccc2)CC1=O + [H]	3.679
methyl	CN1CC(c2ccccc2)CC1=O	CN1C[C](c2ccccc2)CC1=O + [H]	3.667
nitro	O=C1CC(c2ccccc2)CN1[N+](=O)[O-]	O=C1C[C](c2ccccc2)CN1[N+](=O)[O-] + [H]	3.714
phenyl	O=C1CC(c2ccccc2)CN1c1ccccc1	O=C1C[C](c2ccccc2)CN1c1ccccc1 + [H]	3.685
bromo	O=C1CC(c2ccccc2)CN1Br	O=C1C[C](c2ccccc2)CN1Br + [H]	3.712
H	O=C1CC(c2ccccc2)CN1	O=C1C[C](c2ccccc2)CN1 + [H]	3.675

### Deprotonation enthalpy

substituent	molecule	product	deprotonation enthalpy (eV)
trifluoromethyl	NC(=O)c1ccc2c(C(F)(F)F)c[nH]c2c1	NC(=O)c1ccc2c(C(F)(F)F)c[n-]c2c1	14.339
dimethylamino	CN(C)c1c[nH]c2cc(C(N)=O)ccc12	CN(C)c1c[n-]c2cc(C(N)=O)ccc12	14.869
methoxycarbonyl	COC(=O)c1c[nH]c2cc(C(N)=O)ccc12	COC(=O)c1c[n-]c2cc(C(N)=O)ccc12	14.390
formyl	NC(=O)c1ccc2c(C=O)c[nH]c2c1	NC(=O)c1ccc2c(C=O)c[n-]c2c1	14.253
carbamoyl	NC(=O)c1ccc2c(C(N)=O)c[nH]c2c1	NC(=O)c1ccc2c(C(N)=O)c[n-]c2c1	14.368
cyclopropyl	NC(=O)c1ccc2c(C3CC3)c[nH]c2c1	NC(=O)c1ccc2c(C3CC3)c[n-]c2c1	14.819
ethyl	CCc1c[nH]c2cc(C(N)=O)ccc12	CCc1c[n-]c2cc(C(N)=O)ccc12	14.848
chloro	NC(=O)c1ccc2c(Cl)c[nH]c2c1	NC(=O)c1ccc2c(Cl)c[n-]c2c1	14.522
methyl	Cc1c[nH]c2cc(C(N)=O)ccc12	Cc1c[n-]c2cc(C(N)=O)ccc12	14.878
ethynyl	C#Cc1c[nH]c2cc(C(N)=O)ccc12	C#Cc1c[n-]c2cc(C(N)=O)ccc12	14.495
H	NC(=O)c1ccc2cc[nH]c2c1	NC(=O)c1ccc2cc[n-]c2c1	14.826
acetamido	CC(=O)Nc1c[nH]c2cc(C(N)=O)ccc12	CC(=O)Nc1c[n-]c2cc(C(N)=O)ccc12	14.494